Bond lengths and angles of CN(CS(C)(=O)=O)[C@@H]1NC[C@H]1C(=O)c1ncsn1 (computed, isolated molecules, atoms numbered as in the SMILES, hydrogens last)

| bond | length (Å) |
| --- | --- |
| C1-N2 | 1.458 |
| N2-C3 | 1.439 |
| C3-S4 | 1.788 |
| S4-C5 | 1.764 |
| S4=O6 | 1.435 |
| S4=O7 | 1.436 |
| N2-C8 | 1.441 |
| C8-N9 | 1.469 |
| N9-C10 | 1.482 |
| C10-C11 | 1.548 |
| C11-C12 | 1.500 |
| C12=O13 | 1.209 |
| C12-C14 | 1.503 |
| C14:N15 | 1.368 |
| N15:C16 | 1.308 |
| C16:S17 | 1.704 |
| S17:N18 | 1.635 |
| C11-C8 | 1.549 |
| N18:C14 | 1.317 |

| angle | value (degrees) |
| --- | --- |
| C1-N2-C3 | 113.0 |
| C1-N2-C8 | 112.0 |
| C3-N2-C8 | 113.6 |
| N2-C3-S4 | 111.8 |
| C3-S4-C5 | 103.0 |
| C3-S4-O6 | 106.8 |
| C3-S4-O7 | 109.1 |
| C5-S4-O6 | 108.9 |
| C5-S4-O7 | 108.1 |
| O6-S4-O7 | 119.7 |
| N2-C8-N9 | 114.3 |
| N2-C8-C11 | 121.7 |
| N9-C8-C11 | 89.0 |
| C8-N9-C10 | 91.1 |